Relaxed molecules, calculated positions (Å). Atoms in the order of the SMILES, hydrogens last

O=C(/C=C\C(O)O)CF:

atom x y z
O1 -0.813 0.965 0.976
C2 -0.353 -0.148 1.181
C3 0.582 -0.838 0.281
C4 0.797 -0.457 -0.987
C5 0.125 0.694 -1.685
O6 0.431 0.561 -3.038
O7 0.614 1.939 -1.245
C8 -0.780 -0.841 2.459
F9 -0.231 -2.100 2.585
H10 1.092 -1.701 0.680
H11 1.504 -1.008 -1.595
H12 -0.957 0.654 -1.518
H13 0.126 1.359 -3.475
H14 0.195 2.086 -0.388
H15 -1.865 -0.927 2.460
H16 -0.466 -0.235 3.308

CC(C)CNC(=O)CN:

atom x y z
C1 0.998 1.252 1.541
C2 1.033 -0.242 1.252
C3 1.492 -1.025 2.474
C4 -0.334 -0.754 0.805
N5 -0.805 -0.155 -0.424
C6 -0.422 -0.625 -1.627
O7 0.291 -1.604 -1.785
C8 -0.934 0.165 -2.821
N9 -1.962 1.142 -2.468
H10 0.305 1.467 2.357
H11 0.682 1.821 0.666
H12 1.982 1.614 1.837
H13 1.728 -0.432 0.430
H14 0.794 -0.885 3.303
H15 2.473 -0.691 2.807
H16 1.552 -2.092 2.261
H17 -1.073 -0.556 1.586
H18 -0.284 -1.830 0.646
H19 -1.340 0.698 -0.432
H20 -0.071 0.693 -3.228
H21 -1.241 -0.566 -3.571
H22 -1.987 1.893 -3.141
H23 -2.877 0.714 -2.469

C/N=C(\N)CCF:

atom x y z
C1 0.713 -2.303 -0.644
N2 -0.208 -1.197 -0.830
C3 0.151 -0.072 -0.341
N4 1.347 0.188 0.295
C5 -0.761 1.113 -0.500
C6 -1.340 1.607 0.806
F7 -0.335 2.180 1.591
H8 0.288 -3.200 -1.083
H9 0.903 -2.509 0.416
H10 1.677 -2.112 -1.126
H11 1.870 -0.600 0.633
H12 1.366 0.995 0.893
H13 -0.231 1.937 -0.982
H14 -1.578 0.801 -1.147
H15 -2.087 2.378 0.635
H16 -1.776 0.794 1.384

C[S@@](=O)[C@H](CN)C[C@@H]1CO1:

atom x y z
C1 0.136 0.022 2.806
S2 -1.105 0.619 1.654
O3 -1.310 2.060 1.962
C4 -0.045 0.528 0.163
C5 -0.438 1.676 -0.761
N6 -1.860 1.617 -1.096
C7 -0.221 -0.853 -0.460
C8 0.921 -1.192 -1.370
C9 1.477 -2.540 -1.433
O10 2.155 -1.505 -0.713
H11 -0.341 -0.075 3.778
H12 0.934 0.761 2.847
H13 0.516 -0.943 2.475
H14 0.987 0.671 0.493
H15 -0.150 2.615 -0.285
H16 0.143 1.578 -1.680
H17 -2.391 2.066 -0.360
H18 -2.040 2.134 -1.944
H19 -0.274 -1.621 0.316
H20 -1.164 -0.868 -1.008
H21 1.049 -0.560 -2.243
H22 1.042 -3.314 -0.811
H23 1.981 -2.876 -2.330